# Molecules in contact, computed (isolated molecules, best geometry found, against the relaxed molecules far apart, ±0.4 kJ/mol)

pair: interaction energy (kJ/mol)
methanol (CO) with chloroform (ClC(Cl)Cl): -20.4
N/C=C/CO with dimethyl ether (COC): -23.3
C=CCOC with ammonia (N): -17.2
C=C[SiH2]OCCl with acetonitrile (CC#N): -20.0
CSCC=S with methane (C): -6.7
N#CCC(=O)Cl with hydrogen bromide (Br): -14.6
C/C=C/CC#N with dimethyl ether (COC): -18.3
C=CC/C=C/N with hydrogen chloride (Cl): -30.0
ethylene (C=C) with bromomethane (CBr): -9.2
O=C1NC[C@@H]1Br with benzene (c1ccccc1): -23.3
trimethylamine (CN(C)C) with uracil (O=c1cc[nH]c(=O)[nH]1): -52.6
acetate (CC(=O)[O-]) with ethane (CC): -22.3